**Calculated enthalpies of homolysis (gas phase, 298.15 K, some bonds left out, ±0.5 kcal/mol)**

CC(=O)CNC(=O)O

bond	radicals formed	enthalpy of homolysis (kcal/mol)
C-C	[CH3] + O=[C]CNC(=O)O	87.1
C-C	C[C]=O + [CH2]NC(=O)O	78.6
C-N	[CH2]C(C)=O + [NH]C(=O)O	92.3
C-N	CC(=O)C[NH] + O=[C]O	102.2
C-O	CC(=O)CN[C]=O + [OH]	109.4
C-H	[CH2]C(=O)CNC(=O)O + [H]	96.4
N-H	CC(=O)C[N]C(=O)O + [H]	110.7
O-H	CC(=O)CNC([O])=O + [H]	110.4

CC(=O)N(F)C(=O)O

bond	radicals formed	enthalpy of homolysis (kcal/mol)
C-C	[CH3] + O=[C]N(F)C(=O)O	92.6
C-N	C[C]=O + O=C(O)[N]F	83.1
F-N	CC(=O)[N]C(=O)O + [F]	74.0
C-N	CC(=O)[N]F + O=[C]O	84.2
C-O	CC(=O)N(F)[C]=O + [OH]	108.4
C-H	[CH2]C(=O)N(F)C(=O)O + [H]	98.9
O-H	CC(=O)N(F)C([O])=O + [H]	115.2

CC(=O)NC(=O)O

bond	radicals formed	enthalpy of homolysis (kcal/mol)
C-C	[CH3] + O=[C]NC(=O)O	93.1
C-N	C[C]=O + [NH]C(=O)O	103.4
C-N	CC([NH])=O + O=[C]O	107.2
C-O	CC(=O)N[C]=O + [OH]	111.0
C-H	[CH2]C(=O)NC(=O)O + [H]	98.4
N-H	CC(=O)[N]C(=O)O + [H]	118.5
O-H	CC(=O)NC([O])=O + [H]	113.0

CC(=O)NN(C(=O)O)S(C)(=O)=O

bond	radicals formed	enthalpy of homolysis (kcal/mol)
C-C	[CH3] + CS(=O)(=O)N(N[C]=O)C(=O)O	92.3
C-N	C[C]=O + CS(=O)(=O)N([NH])C(=O)O	79.1
N-N	CC([NH])=O + CS(=O)(=O)[N]C(=O)O	82.4
C-N	CC(=O)N[N]S(C)(=O)=O + O=[C]O	75.5
C-O	CC(=O)NN([C]=O)S(C)(=O)=O + [OH]	109.5
N-S	CC(=O)N[N]C(=O)O + C[S](=O)=O	51.2
C-S	CC(=O)NN(C(=O)O)[S](=O)=O + [CH3]	78.5
C-H	[CH2]C(=O)NN(C(=O)O)S(C)(=O)=O + [H]	99.9
N-H	CC(=O)[N]N(C(=O)O)S(C)(=O)=O + [H]	99.4
O-H	CC(=O)NN(C([O])=O)S(C)(=O)=O + [H]	111.1
C-H	[CH2]S(=O)(=O)N(NC(C)=O)C(=O)O + [H]	104.4

CC(=O)NN(C(=O)O)c1ccccc1

bond	radicals formed	enthalpy of homolysis (kcal/mol)
C-C	[CH3] + O=[C]NN(C(=O)O)c1ccccc1	90.0
C-N	C[C]=O + [NH]N(C(=O)O)c1ccccc1	76.0
N-N	CC([NH])=O + O=C(O)[N]c1ccccc1	66.4
C-N	CC(=O)N[N]c1ccccc1 + O=[C]O	69.8
C-O	CC(=O)NN([C]=O)c1ccccc1 + [OH]	106.4
C-N	CC(=O)N[N]C(=O)O + [c]1ccccc1	79.9
C-H	[CH2]C(=O)NN(C(=O)O)c1ccccc1 + [H]	98.9
N-H	CC(=O)[N]N(C(=O)O)c1ccccc1 + [H]	91.4
O-H	CC(=O)NN(C([O])=O)c1ccccc1 + [H]	108.0
C-H	CC(=O)NN(C(=O)O)c1[c]cccc1 + [H]	112.6
C-H	CC(=O)NN(C(=O)O)c1c[c]ccc1 + [H]	112.9
C-H	CC(=O)NN(C(=O)O)c1cc[c]cc1 + [H]	113.3

CC(=O)NN(Cl)C(=O)O

bond	radicals formed	enthalpy of homolysis (kcal/mol)
C-C	[CH3] + O=[C]NN(Cl)C(=O)O	90.7
C-N	C[C]=O + [NH]N(Cl)C(=O)O	74.7
N-N	CC([NH])=O + O=C(O)[N]Cl	67.2
Cl-N	CC(=O)N[N]C(=O)O + [Cl]	35.2
C-N	CC(=O)N[N]Cl + O=[C]O	66.1
C-O	CC(=O)NN(Cl)[C]=O + [OH]	104.8
C-H	[CH2]C(=O)NN(Cl)C(=O)O + [H]	99.0
N-H	CC(=O)[N]N(Cl)C(=O)O + [H]	92.6
O-H	CC(=O)NN(Cl)C([O])=O + [H]	108.7

CC(=O)ON(C(=O)O)C(F)F

bond	radicals formed	enthalpy of homolysis (kcal/mol)
C-C	[CH3] + O=[C]ON(C(=O)O)C(F)F	96.4
C-O	C[C]=O + [O]N(C(=O)O)C(F)F	69.7
N-O	CC([O])=O + O=C(O)[N]C(F)F	58.7
C-N	CC(=O)O[N]C(F)F + O=[C]O	82.2
C-O	CC(=O)ON([C]=O)C(F)F + [OH]	107.6
C-N	CC(=O)O[N]C(=O)O + F[CH]F	85.8
C-F	CC(=O)ON([CH]F)C(=O)O + [F]	119.2
C-H	[CH2]C(=O)ON(C(=O)O)C(F)F + [H]	99.0
O-H	CC(=O)ON(C([O])=O)C(F)F + [H]	112.0
C-H	CC(=O)ON([C](F)F)C(=O)O + [H]	104.8

CC(=O)ON(CC#N)C(=O)O

bond	radicals formed	enthalpy of homolysis (kcal/mol)
C-C	[CH3] + N#CCN(O[C]=O)C(=O)O	96.5
C-O	C[C]=O + N#CCN([O])C(=O)O	67.2
N-O	CC([O])=O + N#CC[N]C(=O)O	57.4
C-N	CC(=O)O[N]C(=O)O + [CH2]C#N	69.4
C-C	[CH2]N(OC(C)=O)C(=O)O + [C]#N	110.9
C-N	CC(=O)O[N]CC#N + O=[C]O	80.1
C-O	CC(=O)ON([C]=O)CC#N + [OH]	107.7
C-H	[CH2]C(=O)ON(CC#N)C(=O)O + [H]	98.9
C-H	CC(=O)ON([CH]C#N)C(=O)O + [H]	86.3
O-H	CC(=O)ON(CC#N)C([O])=O + [H]	111.3